A distorted molecule: calculated positions (Å) and forces (meV/Å, ±9); atoms in the order of the SMILES, hydrogens last

CC#C/C(=C\C1CC1)C1CC1

Energy above the relaxed shape: 350 meV

C1: at (1.039, -0.760, -3.786); force (-10, -16, 0)
C2: at (0.649, -0.272, -2.467); force (-6, 11, 35)
C3: at (0.327, 0.124, -1.370); force (-28, 121, -565)
C4: at (-0.082, 0.639, -0.097); force (-154, 662, -2603)
C5: at (0.225, -0.060, 0.952); force (-1439, 1724, 5755)
C6: at (0.899, -1.297, 1.143); force (817, -1310, -796)
C7: at (1.772, -1.551, 2.349); force (-68, 82, -10)
C8: at (0.473, -2.280, 2.207); force (-50, 66, 20)
C9: at (-0.822, 1.932, -0.138); force (3, -36, 191)
C10: at (-2.297, 1.928, -0.437); force (19, -30, 31)
C11: at (-1.800, 2.309, 0.932); force (-20, -9, 14)
H12: at (0.946, -1.844, -3.838); force (4, 9, -10)
H13: at (2.072, -0.497, -4.007); force (5, 1, -4)
H14: at (0.405, -0.327, -4.559); force (12, -9, 11)
H15: at (-0.130, 0.432, 1.980); force (718, -1014, -2049)
H16: at (1.235, -1.715, 0.205); force (174, -322, 42)
H17: at (1.831, -0.764, 3.085); force (-22, 23, 14)
H18: at (2.687, -2.101, 2.194); force (1, 14, -29)
H19: at (-0.344, -1.985, 2.849); force (1, 24, 8)
H20: at (0.500, -3.329, 1.954); force (-8, 37, -22)
H21: at (-0.266, 2.746, -0.585); force (23, -29, 2)
H22: at (-2.690, 2.703, -1.076); force (9, 4, -12)
H23: at (-2.768, 0.962, -0.537); force (-6, -4, -4)
H24: at (-1.975, 1.606, 1.733); force (16, 5, -15)
H25: at (-1.851, 3.348, 1.222); force (4, -3, 0)